Bond lengths and angles, computed (isolated molecules, atoms numbered as in the SMILES, hydrogens last):

**CN(/C=C/C(F)(F)F)C[Si](C)(C)C**

| bond | length (Å) |
| --- | --- |
| C1-N2 | 1.446 |
| N2-C3 | 1.356 |
| C3=C4 | 1.348 |
| C4-C5 | 1.475 |
| C5-F6 | 1.342 |
| C5-F7 | 1.349 |
| C5-F8 | 1.347 |
| N2-C9 | 1.460 |
| C9-Si10 | 1.895 |
| Si10-C11 | 1.863 |
| Si10-C12 | 1.868 |
| Si10-C13 | 1.868 |
| C1-H14 | 1.095 |
| C1-H15 | 1.089 |
| C1-H16 | 1.087 |
| C3-H17 | 1.082 |
| C4-H18 | 1.078 |
| C9-H19 | 1.095 |
| C9-H20 | 1.094 |
| C11-H21 | 1.091 |
| C11-H22 | 1.091 |
| C11-H23 | 1.090 |
| C12-H24 | 1.091 |
| C12-H25 | 1.091 |
| C12-H26 | 1.091 |
| C13-H27 | 1.091 |
| C13-H28 | 1.091 |
| C13-H29 | 1.091 |

| angle | value (degrees) |
| --- | --- |
| C1-N2-C3 | 119.3 |
| C1-N2-C9 | 116.6 |
| C3-N2-C9 | 120.4 |
| N2-C3-C4 | 127.1 |
| C3-C4-C5 | 121.1 |
| C4-C5-F6 | 113.2 |
| C4-C5-F7 | 112.3 |
| C4-C5-F8 | 112.2 |
| F6-C5-F7 | 106.5 |
| F6-C5-F8 | 106.7 |
| F7-C5-F8 | 105.3 |
| N2-C9-Si10 | 113.0 |
| C9-Si10-C11 | 110.9 |
| C9-Si10-C12 | 107.6 |

**CN(/C=C\C(F)(F)F)C[Si](C)(C)C**

| bond | length (Å) |
| --- | --- |
| C1-N2 | 1.446 |
| N2-C3 | 1.352 |
| C3=C4 | 1.355 |
| C4-C5 | 1.476 |
| C5-F6 | 1.341 |
| C5-F7 | 1.354 |
| C5-F8 | 1.349 |
| N2-C9 | 1.463 |
| C9-Si10 | 1.897 |
| Si10-C11 | 1.865 |
| Si10-C12 | 1.867 |
| Si10-C13 | 1.868 |
| C1-H14 | 1.089 |
| C1-H15 | 1.090 |
| C1-H16 | 1.086 |
| C3-H17 | 1.085 |
| C4-H18 | 1.077 |
| C9-H19 | 1.095 |
| C9-H20 | 1.093 |
| C11-H21 | 1.091 |
| C11-H22 | 1.091 |
| C11-H23 | 1.091 |
| C12-H24 | 1.091 |
| C12-H25 | 1.091 |
| C12-H26 | 1.091 |
| C13-H27 | 1.091 |
| C13-H28 | 1.091 |
| C13-H29 | 1.091 |

| angle | value (degrees) |
| --- | --- |
| C1-N2-C3 | 123.8 |
| C1-N2-C9 | 117.3 |
| C3-N2-C9 | 118.5 |
| N2-C3-C4 | 132.6 |
| C3-C4-C5 | 128.9 |
| C4-C5-F6 | 110.2 |
| C4-C5-F7 | 114.9 |
| C4-C5-F8 | 113.2 |
| F6-C5-F7 | 105.7 |
| F6-C5-F8 | 106.7 |
| F7-C5-F8 | 105.5 |
| N2-C9-Si10 | 114.5 |
| C9-Si10-C11 | 107.8 |
| C9-Si10-C12 | 110.3 |

**CN(/C=C/C(F)(F)F)Cc1cccs1**

| bond | length (Å) |
| --- | --- |
| C1-N2 | 1.446 |
| N2-C3 | 1.368 |
| C3=C4 | 1.343 |
| C4-C5 | 1.479 |
| C5-F6 | 1.345 |
| C5-F7 | 1.340 |
| C5-F8 | 1.346 |
| N2-C9 | 1.454 |
| C9-C10 | 1.501 |
| C10:C11 | 1.367 |
| C11:C12 | 1.423 |
| C12:C13 | 1.364 |
| C13:S14 | 1.713 |
| S14:C10 | 1.722 |
| C1-H15 | 1.095 |
| C1-H16 | 1.087 |
| C1-H17 | 1.089 |
| C3-H18 | 1.082 |
| C4-H19 | 1.078 |
| C9-H20 | 1.091 |
| C9-H21 | 1.090 |
| C11-H22 | 1.080 |
| C12-H23 | 1.079 |
| C13-H24 | 1.077 |

| angle | value (degrees) |
| --- | --- |
| C1-N2-C3 | 117.9 |
| C1-N2-C9 | 116.1 |
| C3-N2-C9 | 117.3 |
| N2-C3-C4 | 126.3 |
| C3-C4-C5 | 121.2 |
| C4-C5-F6 | 111.8 |
| C4-C5-F7 | 113.1 |
| C4-C5-F8 | 112.2 |
| F6-C5-F7 | 106.8 |
| F6-C5-F8 | 105.7 |
| F7-C5-F8 | 106.7 |
| N2-C9-C10 | 113.9 |
| C9-C10-C11 | 127.6 |
| C9-C10-S14 | 121.5 |

**CN(/C=C\C(F)(F)F)Cc1cccs1**

| bond | length (Å) |
| --- | --- |
| C1-N2 | 1.449 |
| N2-C3 | 1.361 |
| C3=C4 | 1.351 |
| C4-C5 | 1.481 |
| C5-F6 | 1.352 |
| C5-F7 | 1.346 |
| C5-F8 | 1.340 |
| N2-C9 | 1.454 |
| C9-C10 | 1.500 |
| C10:C11 | 1.367 |
| C11:C12 | 1.423 |
| C12:C13 | 1.364 |
| C13:S14 | 1.713 |
| S14:C10 | 1.721 |
| C1-H15 | 1.084 |
| C1-H16 | 1.091 |
| C1-H17 | 1.089 |
| C3-H18 | 1.084 |
| C4-H19 | 1.078 |
| C9-H20 | 1.090 |
| C9-H21 | 1.092 |
| C11-H22 | 1.080 |
| C12-H23 | 1.079 |
| C13-H24 | 1.076 |

| angle | value (degrees) |
| --- | --- |
| C1-N2-C3 | 123.3 |
| C1-N2-C9 | 115.1 |
| C3-N2-C9 | 117.5 |
| N2-C3-C4 | 133.3 |
| C3-C4-C5 | 130.0 |
| C4-C5-F6 | 114.2 |
| C4-C5-F7 | 113.7 |
| C4-C5-F8 | 109.9 |
| F6-C5-F7 | 105.7 |
| F6-C5-F8 | 106.0 |
| F7-C5-F8 | 106.7 |
| N2-C9-C10 | 113.6 |
| C9-C10-C11 | 127.6 |
| C9-C10-S14 | 121.5 |

**CN(/C=C/C(F)F)CC(F)F**

| bond | length (Å) |
| --- | --- |
| C1-N2 | 1.448 |
| N2-C3 | 1.370 |
| C3=C4 | 1.343 |
| C4-C5 | 1.474 |
| C5-F6 | 1.366 |
| C5-F7 | 1.367 |
| N2-C8 | 1.441 |
| C8-C9 | 1.514 |
| C9-F10 | 1.359 |
| C9-F11 | 1.357 |
| C1-H12 | 1.086 |
| C1-H13 | 1.093 |
| C1-H14 | 1.089 |
| C3-H15 | 1.085 |
| C4-H16 | 1.080 |
| C5-H17 | 1.090 |
| C8-H18 | 1.090 |
| C8-H19 | 1.090 |
| C9-H20 | 1.090 |

| angle | value (degrees) |
| --- | --- |
| C1-N2-C3 | 118.4 |
| C1-N2-C8 | 118.7 |
| C3-N2-C8 | 118.1 |
| N2-C3-C4 | 126.8 |
| C3-C4-C5 | 119.8 |
| C4-C5-F6 | 111.1 |
| C4-C5-F7 | 111.3 |
| F6-C5-F7 | 105.4 |
| N2-C8-C9 | 113.5 |
| C8-C9-F10 | 110.0 |
| C8-C9-F11 | 109.2 |
| F10-C9-F11 | 107.3 |

**CN(/C=C/C(F)F)CN**

| bond | length (Å) |
| --- | --- |
| C1-N2 | 1.444 |
| N2-C3 | 1.372 |
| C3=C4 | 1.343 |
| C4-C5 | 1.483 |
| C5-F6 | 1.369 |
| C5-F7 | 1.362 |
| N2-C8 | 1.456 |
| C8-N9 | 1.447 |
| C1-H10 | 1.088 |
| C1-H11 | 1.089 |
| C1-H12 | 1.096 |
| C3-H13 | 1.082 |
| C4-H14 | 1.080 |
| C5-H15 | 1.090 |
| C8-H16 | 1.089 |
| C8-H17 | 1.089 |
| N9-H18 | 1.010 |
| N9-H19 | 1.011 |

| angle | value (degrees) |
| --- | --- |
| C1-N2-C3 | 117.5 |
| C1-N2-C8 | 116.4 |
| C3-N2-C8 | 116.5 |
| N2-C3-C4 | 126.7 |
| C3-C4-C5 | 121.8 |
| C4-C5-F6 | 110.1 |
| C4-C5-F7 | 111.6 |
| F6-C5-F7 | 106.7 |
| N2-C8-N9 | 117.4 |